## Reaction energies (calculated, gas phase, 298.15 K, machine-learned potential, ±0.6 kcal/mol)

reaction,type,heat of reaction (kcal/mol)
OC1=NCCO1 + ClCl → OC1=NCC(Cl)O1 + Cl,chlorination of a saturated carbon,-31.3
OC1=NCCO1 + [H][H] → OC1NCCO1,hydrogenation of the C=N bond,-11.1
C=CC(C=O)COC + O → COCC(C=O)C(C)O,addition of water to the C=C bond,-14.9
C=CC(C=O)COC + C → C=CC(C)C=O + COC,exchange of groups with methane,4.4
C#CC1CCC1CCO + ClCl → C#CC1CCC1(Cl)CCO + Cl,chlorination of a saturated carbon,-29.9
C#CC1CCC1CCO → C#CC1CCC1CC=O + [H][H],loss of hydrogen from the alcohol,18.2
C=CCOC(C=C)CN + Br → C=CCOC(CN)CCBr,addition of hydrogen bromide to the C=C bond,-17.4
C=CCOC(C=C)CN + O → C=CC(CN)OCC(C)O,addition of water to the C=C bond,-14.2
N#CCc1ccncn1 + O → NC(=O)Cc1ccncn1,addition of water to the C≡N bond,-20.0
N#CCc1ccncn1 + ClCl → N#CCc1ncncc1Cl + Cl,chlorination of the aromatic ring,-25.8
CC(=O)OCCC(F)F + C → CC + O=COCCC(F)F,exchange of groups with methane,10.1
CC(=O)OCCC(F)F + O → CC(=O)O + OCCC(F)F,hydrolysis of the C(=O)-O bond,3.5
C#CCC1CCN1 + C → C#C + CCC1CCN1,exchange of groups with methane,7.2
C#CCC1CCN1 + C → C#CC + CC1CCN1,exchange of groups with methane,2.5
CC(=O)NCC(=O)F + ClCl → CC(=O)NC(Cl)C(=O)F + Cl,chlorination of a saturated carbon,-25.6
CC(=O)NCC(=O)F + C → CC(=O)F + CNC(C)=O,exchange of groups with methane,2.3
CP(C)NC(=O)NF + O → CP(C)NC(=O)O + NF,hydrolysis of the C(=O)-N bond,-0.8
CP(C)NC(=O)NF + ClCl → CP(CCl)NC(=O)NF + Cl,chlorination of a saturated carbon,-25.6
O=Cc1ncc(F)cn1 + O → OC(O)c1ncc(F)cn1,hydration of the carbonyl group,-9.4
O=Cc1ncc(F)cn1 + ClCl → O=Cc1ncc(F)c(Cl)n1 + Cl,chlorination of the aromatic ring,-28.3
O=C(O)n1nnnc1F + CN → CNC(=O)n1nnnc1F + O,condensation of the acid with methylamine,-13.8
O=C(O)n1nnnc1F + CO → COC(=O)n1nnnc1F + O,esterification with methanol,-5.2
CCC(=O)C=CCC#N + C#N → CCC(O)(C#N)C=CCC#N,addition of hydrogen cyanide to the carbonyl group,-7.5
CCC(=O)C=CCC#N + NO → CCC(C=CCC#N)=NO + O,oxime formation,-10.7